Calculated positions (Å), molecules relaxed and distorted. Atoms in the order of the SMILES, hydrogens last

**OCCOCOCF**

6.219 eV higher:
17
positions
O 3.015 -0.572 -0.528
C 2.115 0.225 -0.890
C 0.628 -0.135 -0.937
O 0.362 -0.329 0.277
C -1.146 -0.936 0.535
O -2.089 -0.033 0.038
C -1.900 0.973 1.086
F -2.758 0.491 2.271
H 2.641 -1.005 0.473
H 2.207 1.084 -0.389
H 2.548 0.598 -1.999
H 0.562 -1.152 -1.465
H -0.028 0.673 -1.327
H -0.980 -1.305 1.408
H -1.177 -1.677 -0.221
H -1.219 1.662 1.249
H -2.594 1.720 0.607

Relaxed:
17
positions
O 2.970 -0.708 -0.441
C 2.132 0.303 -0.963
C 0.690 -0.132 -0.995
O 0.308 -0.378 0.355
C -0.956 -0.946 0.478
O -1.987 -0.049 0.113
C -2.160 0.974 1.020
F -2.774 0.501 2.163
H 2.605 -0.956 0.412
H 2.216 1.223 -0.376
H 2.476 0.509 -1.974
H 0.583 -1.053 -1.575
H 0.060 0.643 -1.437
H -1.062 -1.245 1.519
H -1.073 -1.799 -0.189
H -1.209 1.408 1.329
H -2.820 1.705 0.564

**C[C@H](CCO)OO**

0.274 eV higher:
17
positions
C 1.573 -0.976 -0.481
C 0.464 0.009 -0.897
C 0.139 1.055 0.205
C -0.530 0.524 1.429
O -1.800 -0.074 1.180
O -0.650 -0.863 -1.177
O -1.669 -0.039 -1.636
H 1.297 -1.564 0.421
H 2.498 -0.422 -0.218
H 1.774 -1.714 -1.259
H 0.753 0.470 -1.820
H 1.094 1.577 0.461
H -0.529 1.761 -0.271
H 0.099 -0.275 1.930
H -0.681 1.315 2.185
H -1.647 -0.931 0.742
H -2.135 0.245 -0.878

Relaxed:
17
positions
C 1.563 -0.990 -0.456
C 0.479 -0.018 -0.874
C 0.144 1.028 0.185
C -0.517 0.482 1.440
O -1.806 -0.076 1.185
O -0.643 -0.856 -1.171
O -1.705 -0.012 -1.674
H 1.273 -1.546 0.434
H 2.481 -0.448 -0.240
H 1.758 -1.702 -1.254
H 0.769 0.490 -1.796
H 1.072 1.533 0.464
H -0.507 1.786 -0.251
H 0.119 -0.259 1.931
H -0.677 1.294 2.146
H -1.657 -0.930 0.769
H -2.145 0.224 -0.840

**C=C/C=C/OCF**

Relaxed:
14
positions
C -2.085 1.321 -1.895
C -1.484 0.897 -0.777
C -0.253 0.133 -0.763
C 0.311 -0.274 0.376
O 1.463 -1.015 0.372
C 1.986 -1.274 1.620
F 2.562 -0.140 2.146
H -3.002 1.889 -1.858
H -1.668 1.108 -2.869
H -1.928 1.126 0.185
H 0.225 -0.109 -1.704
H -0.103 -0.051 1.352
H 2.762 -2.021 1.493
H 1.214 -1.592 2.323

2.538 eV higher:
14
positions
C -2.154 1.369 -1.912
C -1.426 0.982 -0.850
C -0.190 0.299 -0.831
C 0.346 -0.235 0.365
O 1.387 -0.942 0.225
C 2.111 -1.267 1.450
F 2.552 -0.124 2.162
H -3.210 2.084 -1.822
H -1.807 1.237 -2.884
H -1.700 1.075 0.170
H 0.357 -0.043 -1.814
H -0.077 -0.080 1.308
H 2.811 -1.999 1.455
H 1.132 -1.584 2.306

**O=C(O)Cc1cccc(/C=C\O)c1**

Relaxed:
23
positions
O -2.176 -0.220 1.374
C -1.733 0.699 2.012
O -2.368 1.206 3.086
C -0.457 1.460 1.734
C 0.469 0.731 0.806
C 1.752 0.376 1.204
C 2.581 -0.328 0.332
C 2.116 -0.719 -0.914
C 0.818 -0.391 -1.324
C 0.287 -0.871 -2.605
C -0.960 -1.329 -2.791
O -1.952 -1.443 -1.879
C 0.028 0.375 -0.466
H -3.187 0.700 3.183
H -0.767 2.419 1.310
H 0.021 1.684 2.686
H 2.108 0.648 2.189
H 3.584 -0.589 0.638
H 2.750 -1.296 -1.574
H 0.955 -0.929 -3.453
H -1.281 -1.687 -3.758
H -1.639 -1.198 -0.999
H -0.950 0.701 -0.794

4.347 eV higher:
23
positions
O -2.150 -0.194 1.393
C -1.750 0.787 1.913
O -2.378 1.108 3.156
C -0.366 1.457 1.655
C 0.335 0.704 0.826
C 1.733 0.329 1.165
C 2.614 -0.295 0.253
C 2.179 -0.781 -0.964
C 0.787 -0.426 -1.390
C 0.315 -0.877 -2.598
C -0.978 -1.424 -2.810
O -2.016 -1.351 -1.916
C -0.070 0.333 -0.510
H -3.096 0.666 3.226
H -0.859 2.578 1.317
H -0.093 1.787 2.667
H 2.131 0.566 2.027
H 3.682 -0.648 0.648
H 2.666 -1.358 -1.619
H 0.978 -0.853 -3.398
H -1.258 -1.608 -3.698
H -1.787 -1.235 -1.045
H -1.115 0.714 -0.764

**CC(=O)Oc1ccc([Si](C)(C)C)o1**

Relaxed:
27
positions
C -0.557 4.789 1.803
C -0.961 3.360 1.991
O -1.699 2.932 2.831
O -0.355 2.587 1.043
C -0.579 1.248 1.019
C -1.310 0.360 1.737
C -1.044 -0.901 1.108
C -0.185 -0.690 0.073
Si 0.610 -1.808 -1.186
C -0.024 -3.525 -0.834
C 2.464 -1.726 -0.999
C 0.125 -1.248 -2.897
O 0.105 0.667 0.022
H 0.524 4.877 1.878
H -0.849 5.124 0.810
H -1.038 5.398 2.561
H -1.938 0.576 2.577
H -1.450 -1.856 1.398
H 0.404 -4.242 -1.535
H 0.243 -3.846 0.174
H -1.109 -3.573 -0.929
H 2.774 -2.066 -0.011
H 2.960 -2.349 -1.744
H 2.818 -0.702 -1.128
H 0.599 -1.866 -3.660
H 0.430 -0.214 -3.064
H -0.955 -1.304 -3.037

0.574 eV higher:
27
positions
C -0.557 4.789 1.803
C -0.961 3.360 1.991
O -1.699 2.932 2.831
O -0.355 2.587 1.043
C -0.579 1.248 1.019
C -1.310 0.360 1.737
C -1.044 -0.901 1.108
C -0.185 -0.690 0.073
Si 0.610 -1.808 -1.186
C -0.024 -3.525 -0.834
C 2.464 -1.726 -0.999
C 0.125 -1.248 -2.897
O 0.105 0.667 0.022
H 0.524 4.877 1.878
H -0.849 5.124 0.810
H -1.038 5.398 2.561
H -1.938 0.576 2.577
H -1.531 -2.047 1.457
H 0.404 -4.242 -1.535
H 0.243 -3.846 0.174
H -1.109 -3.573 -0.929
H 2.774 -2.066 -0.011
H 2.960 -2.349 -1.744
H 2.818 -0.702 -1.128
H 0.599 -1.866 -3.660
H 0.430 -0.214 -3.064
H -0.955 -1.304 -3.037

**CS(=O)(=O)C[C@H](O)CC=O**

5.926 eV higher:
20
positions
C -2.512 0.113 -0.322
S -1.695 0.839 1.200
O -1.653 -0.273 2.125
O -2.040 2.346 1.256
C -0.013 0.767 0.467
C 0.727 -0.404 0.409
O 1.052 -1.044 1.646
C 2.071 -0.535 -0.383
C 1.851 -0.334 -1.752
O 0.971 -0.450 -2.300
H -2.135 -0.667 -0.701
H -2.322 0.730 -1.282
H -3.484 0.124 -0.243
H 0.112 1.142 -0.452
H 0.523 1.659 1.163
H 0.060 -1.160 0.046
H 0.383 -0.826 2.325
H 2.860 0.229 0.001
H 2.684 -1.419 -0.269
H 2.960 -0.249 -2.414

Relaxed:
20
positions
C -2.490 0.086 -0.409
S -1.611 0.744 0.973
O -1.662 -0.233 2.032
O -2.083 2.073 1.211
C 0.068 0.829 0.406
C 0.756 -0.535 0.415
O 1.048 -0.946 1.732
C 2.073 -0.484 -0.330
C 1.925 -0.333 -1.814
O 0.863 -0.253 -2.387
H -2.072 -0.875 -0.689
H -2.435 0.794 -1.231
H -3.518 -0.030 -0.073
H 0.044 1.277 -0.587
H 0.567 1.504 1.102
H 0.111 -1.268 -0.081
H 0.210 -0.962 2.212
H 2.707 0.325 0.047
H 2.628 -1.407 -0.137
H 2.868 -0.304 -2.387

**C#CCc1cccc(S(=O)(=O)OC)c1**

Relaxed:
24
positions
C 2.060 0.228 -4.294
C 1.859 -0.401 -3.286
C 1.616 -1.149 -2.056
C 1.115 -0.299 -0.907
C 1.401 1.064 -0.819
C 0.972 1.813 0.269
C 0.239 1.217 1.288
C -0.051 -0.139 1.191
S -1.005 -0.921 2.442
O -1.115 -0.027 3.545
O -0.555 -2.256 2.603
O -2.421 -1.059 1.753
C -3.199 0.145 1.636
C 0.381 -0.901 0.109
H 2.234 0.772 -5.190
H 2.543 -1.642 -1.756
H 0.896 -1.943 -2.255
H 1.962 1.536 -1.614
H 1.210 2.866 0.323
H -0.098 1.776 2.149
H -2.680 0.869 1.009
H -4.125 -0.159 1.163
H -3.386 0.563 2.620
H 0.147 -1.956 0.075

9.387 eV higher:
24
positions
C 2.050 0.239 -4.267
C 1.864 -0.435 -3.490
C 1.604 -1.190 -1.914
C 1.181 -0.300 -0.888
C 1.376 1.089 -0.722
C 0.927 1.790 0.151
C 0.205 1.218 1.277
C 0.018 0.045 1.123
S -1.025 -0.905 2.479
O -1.129 0.056 3.505
O -0.478 -2.306 2.535
O -2.554 -1.020 1.729
C -3.055 0.232 1.613
C 0.486 -1.034 0.291
H 2.331 0.684 -5.117
H 2.710 -1.721 -1.833
H 0.942 -1.826 -2.210
H 1.906 1.506 -1.724
H 1.273 2.845 0.439
H -0.091 1.795 2.119
H -2.586 0.879 0.874
H -4.037 -0.288 1.101
H -3.414 0.580 2.694
H 0.183 -2.065 0.085